## Isomers, calculated (gas phase, 298.15 K)

### C15H27NO5S (±0.3 kcal/mol)

isomer: enthalpy above the lowest of these (kcal/mol)
- C=C[C@@]1(O[C@H](S)CO)CC[C@@H](O[C@@H](OC)C2(O)CCC2)CN1: 0.0
- C=C[C@@]1(O[C@@H](S)CO)CC[C@@H](O[C@H](OC)C2(O)CCC2)CN1: 0.2
- C=C[C@@]1(O[C@@H](S)CO)CC[C@H](O[C@H](OC)C2(O)CCC2)CN1: 2.3
- C=C[C@@]1(O[C@@H](S)CO)CC[C@H](O[C@@H](OC)C2(O)CCC2)CN1: 5.4

### C13H19NO (±0.7 kcal/mol)

- COc1ccc([C@@H]2CC[C@H](CN)C2)cc1: 0.0
- Cc1ccc(/C=N/O)cc1CC(C)(C)C: 14.7